Reaction enthalpies from bond strengths, calculated (gas phase, 298.15 K, bond dissociation enthalpies in kJ/mol, ±1.9 kJ/mol)

COCC(C)(C)F + water (O) -> methanol (CO) + CC(C)(F)CO; broken C-O in COCC(C)(C)F 349.1, O-H in water (O) 496.4; formed C-O in methanol (CO) 384.1, O-H in CC(C)(F)CO 444.0; ΔH 845.5 - 828.1 = 17.4 kJ/mol